**Geometry (calculated, isolated molecules, Å, at the energy minimum)**

C=C(C)C[C@@H](N=O)C(C)(C)C, C9H17NO:

Rotational constants (GHz): 1.651, 0.723, 0.651

28
C=C(C)C[C@@H](N=O)C(C)(C)C C9H17NO
H -0.528 1.216 -0.156
C 0.407 0.177 1.494
H -0.982 -2.501 -2.450
H -0.721 1.891 2.213
C -0.366 0.181 0.160
C 0.277 -0.635 -0.968
H 1.514 1.968 0.957
H 2.388 0.468 0.623
C 0.718 -1.241 1.970
C -0.430 0.898 -2.898
H 2.219 1.035 2.279
H 0.103 0.976 3.479
H 0.285 -1.688 -0.687
H -1.042 1.580 -2.306
H 1.316 -0.310 -1.065
C -0.987 -1.518 -2.901
O -2.618 0.239 -0.035
H 1.410 -1.748 1.299
H -0.189 -1.840 2.047
H -1.369 0.337 2.747
H 0.578 1.317 -2.936
C 1.708 0.957 1.319
N -1.702 -0.434 0.379
C -0.416 -0.475 -2.295
C -0.450 0.887 2.544
H -1.475 -1.411 -3.860
H 1.184 -1.200 2.955
H -0.833 0.875 -3.908

C=C(C)C[C@@H](N=O)c1ccc(Cl)cc1, C11H12ClNO:

Rotational constants (GHz): 0.937, 0.345, 0.293

26
C=C(C)C[C@@H](N=O)c1ccc(Cl)cc1 C11H12ClNO
C 0.706 -1.665 0.288
O -3.507 -1.173 0.504
C 0.675 2.483 0.097
C -0.143 -0.761 -1.768
C 1.895 -2.021 -1.758
H -0.896 -0.208 -2.311
H -0.814 2.003 2.915
H 0.618 -1.814 1.356
C -0.187 1.822 0.871
H 1.575 2.919 0.507
C 0.932 -1.305 -2.458
C -0.264 -0.931 -0.388
C -1.413 -0.326 0.364
C 1.793 -2.208 -0.387
C 0.040 1.637 2.342
H -1.431 -0.672 1.398
H 2.550 -2.771 0.138
C -1.434 1.210 0.299
Cl 3.242 -2.694 -2.611
H 0.163 0.582 2.593
N -2.690 -0.770 -0.285
H -2.311 1.555 0.854
H 0.931 2.167 2.671
H 1.027 -1.178 -3.526
H 0.501 2.601 -0.964
H -1.558 1.514 -0.741

C=C[C@@H](CN)N=O, C4H8N2O:

Rotational constants (GHz): 3.628, 1.982, 1.423

15
C=C[C@@H](CN)N=O C4H8N2O
N -1.660 0.610 -1.603
H -0.654 -1.160 -1.191
H -0.979 0.979 -2.253
H 2.408 -1.923 1.583
H 2.672 -0.733 0.194
C 0.138 0.288 0.160
H 0.872 0.739 -0.511
H 0.096 -1.170 1.805
N -0.454 1.351 1.009
H -2.086 1.400 -1.139
C 0.747 -0.744 1.049
C -1.039 -0.292 -0.657
H -1.799 -0.653 0.037
O -0.268 2.465 0.579
C 2.008 -1.156 0.937